Bond lengths and angles (calculated, isolated molecules, atoms numbered as in the SMILES, hydrogens last):

**CC(=O)[C@](N)(O)Cc1ccc(F)cc1**

| bond | length (Å) |
| --- | --- |
| C1-C2 | 1.499 |
| C2=O3 | 1.213 |
| C2-C4 | 1.537 |
| C4-N5 | 1.439 |
| C4-O6 | 1.411 |
| C4-C7 | 1.543 |
| C7-C8 | 1.504 |
| C8:C9 | 1.396 |
| C9:C10 | 1.389 |
| C10:C11 | 1.384 |
| C11-F12 | 1.344 |
| C11:C13 | 1.381 |
| C13:C14 | 1.392 |
| C14:C8 | 1.395 |
| C1-H15 | 1.090 |
| C1-H16 | 1.086 |
| C1-H17 | 1.086 |
| N5-H18 | 1.013 |
| N5-H19 | 1.013 |
| O6-H20 | 0.969 |
| C7-H21 | 1.089 |
| C7-H22 | 1.090 |
| C9-H23 | 1.080 |
| C10-H24 | 1.080 |
| C13-H25 | 1.080 |
| C14-H26 | 1.082 |

| angle | value (degrees) |
| --- | --- |
| C1-C2-O3 | 122.4 |
| C1-C2-C4 | 118.9 |
| O3-C2-C4 | 118.7 |
| C2-C4-N5 | 109.1 |
| C2-C4-O6 | 108.1 |
| C2-C4-C7 | 108.0 |
| N5-C4-O6 | 112.5 |
| N5-C4-C7 | 109.6 |
| O6-C4-C7 | 109.5 |
| C4-C7-C8 | 112.4 |
| C7-C8-C9 | 120.9 |
| C7-C8-C14 | 120.4 |
| C9-C8-C14 | 118.6 |
| C8-C9-C10 | 121.0 |

**CCC(=C=O)CC(=O)O**

| bond | length (Å) |
| --- | --- |
| C1-C2 | 1.521 |
| C2-C3 | 1.509 |
| C3=C4 | 1.315 |
| C4=O5 | 1.166 |
| C3-C6 | 1.499 |
| C6-C7 | 1.512 |
| C7=O8 | 1.200 |
| C7-O9 | 1.350 |
| C1-H10 | 1.088 |
| C1-H11 | 1.090 |
| C1-H12 | 1.090 |
| C2-H13 | 1.091 |
| C2-H14 | 1.094 |
| C6-H15 | 1.090 |
| C6-H16 | 1.093 |
| O9-H17 | 0.965 |

| angle | value (degrees) |
| --- | --- |
| C1-C2-C3 | 113.6 |
| C2-C3-C4 | 120.8 |
| C2-C3-C6 | 120.2 |
| C4-C3-C6 | 119.0 |
| C3-C4-O5 | 179.5 |
| C3-C6-C7 | 113.3 |
| C6-C7-O8 | 126.5 |
| C6-C7-O9 | 110.7 |
| O8-C7-O9 | 122.8 |